**Computed conformers (gas phase, atoms numbered as in the SMILES, hydrogens last, from a machine-learned potential, ±0.1 kcal/mol)**

**CC(=O)c1cncc(S)c1**

conformer: shape | relative energy (kcal/mol)
1: C1-C2-C4-C5 0°; C7-C8-S9-H16 1° | 0.00
2: C1-C2-C4-C5 0°; C7-C8-S9-H16 179° | 0.08
3: C1-C2-C4-C5 178°; C7-C8-S9-H16 -1° | 0.85

**O=C(/C=N/O)C1Cc2ccccc2C1**

1: O1-C2-C3-N4 -177°; C3-N4-O5-H16 -180°; O1-C2-C6-C7 -103° | 0.00
2: O1-C2-C3-N4 175°; C3-N4-O5-H16 180°; O1-C2-C6-C7 -12° | 0.53
3: O1-C2-C3-N4 179°; C3-N4-O5-H16 -180°; O1-C2-C6-C7 120° | 1.89
4: O1-C2-C3-N4 180°; C3-N4-O5-H16 -180°; O1-C2-C6-C7 119° | 2.14

**COc1ccc(NC(=O)NN)cc1**

1: C1-O2-C3-C4 -179°; C5-C6-N7-C8 -178°; C6-N7-C8-O9 1°; N7-C8-N10-N11 -18°; C8-N10-N11-H21 140° | 0.00
2: C1-O2-C3-C4 0°; C5-C6-N7-C8 -10°; C6-N7-C8-O9 -1°; N7-C8-N10-N11 -172°; C8-N10-N11-H21 -92° | 1.45
3: C1-O2-C3-C4 -1°; C5-C6-N7-C8 -59°; C6-N7-C8-O9 -174°; N7-C8-N10-N11 -169°; C8-N10-N11-H21 -89° | 1.46
4: C1-O2-C3-C4 0°; C5-C6-N7-C8 -172°; C6-N7-C8-O9 2°; N7-C8-N10-N11 172°; C8-N10-N11-H21 -22° | 1.72

**CC(C)(N)CC1CC1**

1: C1-C2-N4-H15 -63°; C1-C2-C5-C6 -178°; C2-C5-C6-C7 156° | 0.00
2: C1-C2-N4-H15 179°; C1-C2-C5-C6 60°; C2-C5-C6-C7 -90° | 0.56
3: C1-C2-N4-H15 57°; C1-C2-C5-C6 179°; C2-C5-C6-C7 -92° | 1.73
4: C1-C2-N4-H15 -65°; C1-C2-C5-C6 -58°; C2-C5-C6-C7 59° | 5.52

**O=C[C@@H](S)/C=C/C1CCC1**

1: O1-C2-C3-S4 109°; C2-C3-S4-H13 -55°; C2-C3-C5-C6 127°; C5-C6-C7-C8 -127° | 0.00
2: O1-C2-C3-S4 -110°; C2-C3-S4-H13 62°; C2-C3-C5-C6 129°; C5-C6-C7-C8 127° | 0.23
3: O1-C2-C3-S4 116°; C2-C3-S4-H13 -67°; C2-C3-C5-C6 18°; C5-C6-C7-C8 129° | 0.80
4: O1-C2-C3-S4 111°; C2-C3-S4-H13 -55°; C2-C3-C5-C6 124°; C5-C6-C7-C8 8° | 1.40

**O=C[C@@H](S)/C=C\C1CCC1**

1: O1-C2-C3-S4 110°; C2-C3-S4-H13 -55°; C2-C3-C5-C6 136°; C5-C6-C7-C8 -129° | 0.00
2: O1-C2-C3-S4 114°; C2-C3-S4-H13 -58°; C2-C3-C5-C6 108°; C5-C6-C7-C8 -178° | 0.82
3: O1-C2-C3-S4 20°; C2-C3-S4-H13 -38°; C2-C3-C5-C6 -50°; C5-C6-C7-C8 118° | 1.29
4: O1-C2-C3-S4 2°; C2-C3-S4-H13 -7°; C2-C3-C5-C6 118°; C5-C6-C7-C8 -180° | 1.67
5: O1-C2-C3-S4 110°; C2-C3-S4-H13 -57°; C2-C3-C5-C6 128°; C5-C6-C7-C8 164° | 1.75